# Calculated isomers (isolated molecules, 298.15 K)

## C8H11NO (±0.8 kJ/mol)

isomer: ΔH relative to the lowest isomer listed (kJ/mol)
CC#C/C=C/C(=O)CCN: 0
CC#C/C=C\C(=O)CCN: 6

## C6H7BrO4 (±0.9 kJ/mol)

COC(=O)[C@@H]1C[C@@H](Br)OC1=O: 0
COC(=O)[C@@H]1C[C@H](Br)OC1=O: 7

## C13H10N6O (±4 kJ/mol)

O=C(Nc1cnncn1)Nc1cccc2ccncc12: 79
O=C(Nc1cnncn1)Nc1cccc2cnccc12: 78
O=C(Nc1cnccn1)Nc1cccc2nccnc12: 0

## C13H19ClNO3P (±1.2 kJ/mol)

C[C@@H]1C[C@H]1C(=O)[C@H](OCCl)c1c(O)c[nH]c1P(C)C: 0
C[C@@H]1C[C@H]1C(=O)[C@@H](OCCl)c1c(O)c[nH]c1P(C)C: 10
C[C@@H]1C[C@@H]1C(=O)[C@H](OCCl)c1c(O)c[nH]c1P(C)C: 1
C[C@@H]1C[C@@H]1C(=O)[C@@H](OCCl)c1c(O)c[nH]c1P(C)C: 6

## C14H30N3O3PS2 (±1.4 kJ/mol)

CS[C@@]1(CO)C[C@@](CN2CCNC2)(P(C)C)CC[C@H]1S(N)(=O)=O: 9
CS[C@@]1(CO)C[C@](CN2CCNC2)(P(C)C)CC[C@@H]1S(N)(=O)=O: 0
CS[C@@]1(CO)C[C@@](CN2CCNC2)(P(C)C)CC[C@@H]1S(N)(=O)=O: 5
CS[C@@]1(CO)C[C@](CN2CCNC2)(P(C)C)CC[C@H]1S(N)(=O)=O: 1

## C11H18N2OS (±1 kJ/mol)

O=C(NC1CCC1)[C@@H]1NC[C@@H]2CC[C@H]2S1: 31
O=C(NC1CCC1)[C@@H]1NC[C@@H]2CC[C@@H]2S1: 0
O=C(NC1CCC1)[C@@H]1NC[C@H]2CC[C@H]2S1: 1
O=C(NC1CCC1)[C@@H]1NC[C@H]2CC[C@@H]2S1: 23

## C16H23NO2S (±4 kJ/mol)

CN(c1ccccc1)[C@@H]1O[C@H](CCO)S[C@@H]2CCC[C@@H]12: 109
C[C@@H](C#C[C@H]1CC[C@@]2(/C=N/O)C[C@@H]12)O[C@H]1CCCSC1: 461
c1ccc(O[C@@]23CCCCC[C@@H]2CCCSCO3)nc1: 121
C=Cc1ccc(C[C@@H](C)[C@@H]2C[C@@H](CO)C[C@H]2C(N)=O)s1: 50
CS(=O)(=O)[C@@]1(CCCc2ccccc2)CC[C@H]2N[C@H]2C1: 150
N#C[C@@H]1COCC[C@@H]1/C=C/[C@H]1C[C@@H]2CCCO[C@H]2CS1: 156
O=S(=O)(c1ccccc1)[C@@]12CCCCC[C@@H]1CCCN2: 90
O=S(=O)(Nc1ccccc1)[C@@H]1CC[C@H]2CCCC[C@@H]2C1: 0

## C12H15NS (±1 kJ/mol)

C=C[C@@H](S/C=C/CN)c1ccccc1: 1
C=C[C@@H](S/C=C\CN)c1ccccc1: 0